**Interaction energies (computed, isolated molecules, molecules kept rigid in the shapes that they have in contact, zero with the same shapes far apart, from a machine-learned potential, ±0.4 kJ/mol)**

**OC[C@@H]1C[N@@]1[SiH3] and C#N, O···H**

distance (Å)  energy (kJ/mol)
1.60          -9
1.80          -21
2.00          -24
2.20          -22
2.40          -20
2.70          -15
3.00          -12
3.50          -8
4.00          -5
5.00          -3
6.00          -2
8.00          -1

**COC and S=C=S, C···S**

distance (Å)  energy (kJ/mol)
3.40          -4
3.60          -8
3.80          -9
4.00          -9
4.20          -8
4.50          -6
4.80          -4
5.30          -2
5.80          -1
6.80          0
7.80          0
9.80          0

**N and Clc1ccccc1, N···Cl**

distance (Å)  energy (kJ/mol)
3.28          -8
3.48          -12
3.68          -13
3.88          -12
4.08          -11
4.38          -9
4.68          -7
5.18          -4
5.68          -3
6.68          -1
7.68          -1
9.68          0